Distorted molecules: computed positions (Å) and forces (eV/Å, ±0.009); atoms in the order of the SMILES, hydrogens last

## CC(C)(C)[C@@H](O)CF

Energy above the relaxed shape: 0.46 eV

21
positions, forces
C 0.25 1.71 -0.01 0.68 -0.92 -3.05
C -0.39 0.34 0.15 1.19 -0.31 1.90
C -1.15 0.34 1.47 -1.34 1.78 0.15
C -1.32 0.02 -0.94 -0.67 -0.20 -3.34
C 0.73 -0.74 0.29 -1.05 0.73 0.69
O 0.10 -1.97 0.60 -1.51 1.31 -0.29
C 1.57 -0.85 -0.90 0.80 -1.52 -1.36
F 2.53 -1.88 -0.62 -0.44 0.55 -0.26
H 1.00 1.92 0.70 0.75 0.16 0.94
H -0.48 2.48 -0.02 -0.74 0.68 0.16
H 0.74 1.74 -1.05 -0.56 0.18 1.40
H -0.54 0.63 2.32 0.31 -0.25 0.05
H -1.96 1.14 1.43 0.79 -0.89 -0.11
H -1.64 -0.60 1.65 -0.10 -0.55 0.15
H -2.15 0.76 -0.99 0.46 -0.44 0.08
H -1.77 -1.00 -0.85 0.38 0.70 0.02
H -0.79 0.08 -1.99 -1.03 -0.15 1.92
H 1.36 -0.46 1.14 0.16 0.25 0.08
H 0.77 -2.61 0.62 1.52 -1.55 0.03
H 2.15 0.04 -1.14 -0.08 0.08 0.06
H 1.01 -1.20 -1.80 0.48 0.35 0.80

Bond to hydrogen, length, relaxed length, force on H away from its neighbour:
C1–H9 1.05 1.09 1.20
C1–H10 1.06 1.09 1.00
C1–H11 1.15 1.09 -1.50
C3–H12 1.09 1.09 0.15
C3–H13 1.14 1.09 -1.18
C3–H14 1.08 1.09 0.55
C4–H15 1.11 1.08 -0.64
C4–H16 1.12 1.09 -0.79
C4–H17 1.18 1.09 -2.18
C5–H18 1.09 1.10 0.22
O6–H19 0.93 0.96 2.17
C7–H20 1.09 1.09 0.01
C7–H21 1.12 1.09 -1.00

## CSC(=O)/C=C/[C@@H](O)C=O

Energy above the relaxed shape: 3.59 eV

18
positions, forces
C -2.55 -0.15 3.33 1.07 0.31 -2.93
S -0.80 0.47 2.74 -2.06 -0.90 -1.29
C -1.09 0.05 0.95 3.29 0.61 -0.95
O -2.08 -0.37 0.47 -1.42 -0.45 0.09
C 0.22 0.30 0.08 -0.55 1.78 2.95
C 0.31 0.24 -1.27 -14.86 -5.19 10.22
C 1.39 0.40 -1.86 8.44 4.15 -11.27
O 2.34 1.23 -1.32 1.45 -1.62 0.91
C 1.89 -0.75 -2.68 1.33 -1.21 1.54
O 3.08 -1.02 -2.64 -0.85 0.22 -0.54
H -3.36 0.41 2.81 0.94 -0.44 0.47
H -2.59 -1.23 3.04 -0.03 0.92 0.79
H -2.44 0.14 4.33 -0.42 -0.28 1.62
H 0.98 0.78 0.77 -0.50 -0.61 -1.32
H -0.68 -0.42 -1.52 2.53 1.80 -0.79
H 1.10 1.02 -2.81 -0.04 -0.51 0.25
H 3.03 0.54 -1.38 1.35 0.96 0.51
H 1.12 -1.42 -3.11 0.32 0.46 -0.26

Bond to hydrogen, length, relaxed length, force on H away from its neighbour:
C1–H11 1.11 1.09 -1.12
C1–H12 1.12 1.08 -1.09
C1–H13 1.05 1.08 1.43
C5–H14 1.13 1.09 -1.40
C6–H15 1.22 1.08 -2.87
C7–H16 1.17 1.10 -0.46
O8–H17 0.98 0.96 0.24
C9–H18 1.11 1.10 -0.40

## O=C1CC[C@@H](c2cccs2)N1

Energy above the relaxed shape: 3.46 eV

20
positions, forces
O -1.80 -2.72 -2.20 1.99 6.15 2.98
C -1.48 -1.54 -1.57 -4.18 -6.59 -2.69
C -2.46 -0.49 -1.12 5.42 3.06 -1.98
C -1.53 0.37 -0.16 -5.59 3.58 -3.02
C -0.24 0.08 -0.57 7.42 6.00 -3.20
C 0.91 0.37 0.46 -3.12 -4.66 -0.04
C 1.85 1.29 0.59 0.86 0.16 1.13
C 2.64 1.10 1.81 1.63 -0.04 0.36
C 2.35 -0.08 2.47 -2.17 1.51 -3.47
S 0.97 -1.00 1.66 2.11 2.72 0.63
N -0.31 -1.15 -1.14 3.75 -3.38 -1.43
H -2.59 0.17 -1.99 -0.61 -0.49 0.25
H -3.29 -0.81 -0.71 -4.26 -1.66 1.77
H -1.82 1.48 -0.24 0.58 -1.78 0.48
H -1.54 0.05 0.76 -1.20 -1.46 5.10
H 0.11 0.93 -1.44 -0.91 -1.94 1.50
H 1.93 1.96 -0.23 0.47 1.10 -0.11
H 3.55 1.79 2.12 -2.27 -1.55 -0.72
H 2.77 -0.41 3.35 0.91 -0.94 1.91
H 0.53 -1.60 -1.53 -0.84 0.22 0.56

Bond to hydrogen, length, relaxed length, force on H away from its neighbour:
C3–H12 1.10 1.10 -0.42
C3–H13 0.98 1.08 4.89
C4–H14 1.15 1.09 -1.90
C4–H15 0.97 1.09 5.31
C5–H16 1.27 1.09 -2.59
C7–H17 1.06 1.08 0.81
C8–H18 1.18 1.08 -2.84
C9–H19 1.03 1.07 2.31
N11–H20 1.03 1.01 -0.99

## PCCl

Energy above the relaxed shape: 2.90 eV

7
positions, forces
P -1.07 0.72 -0.41 9.05 6.71 -3.57
C 0.53 -0.43 -0.30 0.32 7.37 -0.81
Cl 1.03 -1.03 1.10 0.78 -2.85 6.23
H -1.79 0.10 0.23 -6.46 -6.06 5.98
H -0.58 1.59 0.90 -0.92 -1.41 -2.33
H 0.54 -1.13 -0.95 -0.73 -4.36 -4.42
H 1.52 0.11 -0.50 -2.05 0.61 -1.09

Bond to hydrogen, length, relaxed length, force on H away from its neighbour:
P1–H4 1.15 1.41 10.68
P1–H5 1.65 1.40 -2.87
C2–H6 0.96 1.09 6.19
C2–H7 1.15 1.08 -1.29

## C=CCC(=O)C(C)=O

Energy above the relaxed shape: 4.48 eV

16
positions, forces
C 0.49 -3.14 -0.07 2.64 2.19 2.78
C -0.35 -2.11 0.15 6.10 2.61 1.77
C 0.02 -0.65 0.71 3.76 -2.61 -0.52
C -0.28 0.44 -0.32 -0.29 -4.55 -0.69
O -1.02 0.10 -1.30 2.28 2.62 2.57
C 0.37 1.76 0.05 -4.02 1.26 1.42
C -0.16 2.76 -0.99 2.81 4.78 8.19
O 0.67 1.99 1.24 0.16 -0.66 -3.17
H 0.01 -4.04 -0.30 0.15 -1.39 -0.57
H 1.65 -3.06 0.40 -3.35 -0.45 -1.82
H -1.30 -2.16 -0.03 -5.39 -0.66 -1.33
H -0.47 -0.49 1.63 -0.69 0.31 0.83
H 1.28 -0.66 1.11 -3.60 0.21 -1.51
H 0.61 3.86 -0.38 -2.54 -2.53 -2.09
H -1.20 3.03 -0.97 -0.28 -0.30 -0.07
H 0.34 2.60 -1.78 2.27 -0.82 -5.78

Bond to hydrogen, length, relaxed length, force on H away from its neighbour:
C1–H9 1.05 1.07 1.25
C1–H10 1.25 1.08 -3.81
C2–H11 0.97 1.08 5.57
C3–H12 1.05 1.10 1.09
C3–H13 1.32 1.09 -3.89
C7–H14 1.47 1.08 -4.08
C7–H15 1.07 1.08 0.19
C7–H16 0.95 1.09 6.15

## CN(C)[C@@H]1CC[C@@H](C(N)=O)C1=O

Energy above the relaxed shape: 1.69 eV

26
positions, forces
C 0.73 -0.76 -2.75 -0.84 0.55 -1.30
N 1.01 0.31 -1.77 4.06 -2.74 -2.04
C 2.35 -0.09 -1.17 -0.18 0.64 0.91
C 0.02 0.42 -0.85 -3.81 1.59 2.18
C 0.04 1.80 -0.17 0.27 -1.95 4.35
C -0.96 1.63 1.15 0.52 -1.32 -4.15
C -0.57 0.21 1.56 -3.10 -0.58 0.87
C -1.72 -0.47 2.34 -4.41 1.34 2.43
N -1.58 -1.82 2.60 0.69 2.56 -0.34
O -2.79 0.16 2.80 4.85 -2.29 -2.25
C -0.28 -0.61 0.27 3.88 0.76 0.47
O 0.10 -1.77 0.21 -1.24 0.47 0.36
H 1.48 -0.82 -3.59 -0.52 0.32 1.02
H 0.61 -1.73 -2.30 0.23 -0.31 0.22
H -0.26 -0.51 -3.20 0.53 -0.12 0.00
H 3.13 -0.07 -1.93 -0.33 -0.13 -0.25
H 2.67 0.69 -0.45 -0.38 -0.64 -0.25
H 2.35 -1.11 -0.67 -0.21 1.07 -0.55
H -0.97 0.32 -1.33 -0.07 0.51 -0.69
H 1.06 1.97 0.26 -0.74 -0.11 -0.50
H -0.20 2.63 -0.73 -0.65 1.41 -1.54
H -2.00 1.69 0.78 0.56 -0.39 0.25
H -0.89 2.36 1.88 0.63 1.14 1.34
H 0.24 0.23 2.28 0.65 -0.30 -0.37
H -0.97 -2.30 2.01 0.92 -0.82 -0.74
H -2.40 -2.27 2.87 -1.32 -0.66 0.58

Bond to hydrogen, length, relaxed length, force on H away from its neighbour:
C1–H13 1.13 1.08 -1.12
C1–H14 1.08 1.10 0.35
C1–H15 1.12 1.09 -0.50
C3–H16 1.09 1.09 -0.06
C3–H17 1.11 1.09 -0.72
C3–H18 1.14 1.10 -1.20
C4–H19 1.10 1.09 0.32
C5–H20 1.12 1.10 -0.88
C5–H21 1.03 1.09 2.13
C6–H22 1.11 1.08 -0.63
C6–H23 1.03 1.09 1.79
C7–H24 1.08 1.10 0.23
N9–H25 0.97 1.01 1.43
N9–H26 0.97 1.00 1.58